# Enthalpies of isomers, calculated (gas phase, 298.15 K)

## C10H17N3O3 (±0.7 kcal/mol)

isomer	ΔH relative to the lowest isomer listed (kcal/mol)
C=C(OCC[N+](=O)[O-])N1CC[C@@H]2[C@@H](CN)[C@@H]21	74.2
NC[C@@H](CO)Cc1nnccc1[C@@H](O)CO	0.0

## C10H10N4OS2 (±0.7 kcal/mol)

isomer	ΔH relative to the lowest isomer listed (kcal/mol)
NC(=O)Nc1ccncc1CSc1nccs1	0.0
CS/C=C(\NC(=O)c1cscn1)c1cnc[nH]1	18.5

## C7H13N (±0.18 kcal/mol)

isomer	ΔH relative to the lowest isomer listed (kcal/mol)
CN(C)/C=C/C1CC1	0.0
CN(C)/C=C\C1CC1	4.1